Vibrations (calculated, gas phase, harmonic):

CO[C@@H]1CNCO[C@@H]1OC(F)(F)F, C6H10F3NO3

Frequencies (harmonic, cm-1): 22, 54, 64, 106, 142, 181, 204, 213, 298, 316, 369, 395, 440, 463, 479, 559, 588, 621, 646, 688, 725, 800, 880, 915, 928, 991, 1009, 1032, 1047, 1107, 1153, 1178, 1182, 1188, 1194, 1207, 1238, 1259, 1276, 1311, 1333, 1345, 1363, 1392, 1410, 1425, 1436, 1484, 1498, 1505, 1508, 1518, 1518, 2981, 3006, 3063, 3072, 3076, 3120, 3121, 3149, 3162, 3528
Zero-point energy: 469 kJ/mol
Entropy at 298.15 K (vibrations below 60 cm^-1 counted as 60): 460.3 J/(mol K)
Rotational constants (GHz): 1.096, 0.628, 0.466

CN(C)[C@@H]1C[N@@]1CCO, C6H14N2O

Frequencies (harmonic, cm-1): 55, 80, 122, 162, 195, 250, 258, 296, 350, 364, 418, 480, 491, 519, 548, 796, 820, 907, 924, 953, 991, 1053, 1069, 1085, 1108, 1114, 1125, 1129, 1146, 1194, 1199, 1240, 1258, 1268, 1303, 1334, 1374, 1386, 1422, 1440, 1449, 1472, 1492, 1493, 1502, 1506, 1511, 1519, 1524, 2943, 2948, 2978, 2996, 3010, 3080, 3084, 3085, 3100, 3118, 3128, 3132, 3222, 3765
Zero-point energy: 540 kJ/mol
Entropy at 298.15 K (vibrations below 60 cm^-1 counted as 60): 411.4 J/(mol K)
Rotational constants (GHz): 2.721, 1.033, 0.830

CN(C)[C@@H]1C[N@]1CCO, C6H14N2O

Frequencies (harmonic, cm-1): 55, 90, 124, 159, 201, 240, 249, 268, 335, 378, 421, 480, 500, 515, 642, 746, 810, 902, 911, 954, 1004, 1048, 1065, 1072, 1107, 1117, 1124, 1134, 1147, 1176, 1201, 1236, 1255, 1275, 1313, 1335, 1371, 1384, 1407, 1442, 1447, 1473, 1491, 1494, 1504, 1506, 1513, 1518, 1522, 2955, 2960, 2997, 3024, 3045, 3082, 3085, 3088, 3101, 3112, 3131, 3135, 3214, 3775
Zero-point energy: 540 kJ/mol
Entropy at 298.15 K (vibrations below 60 cm^-1 counted as 60): 410.9 J/(mol K)
Rotational constants (GHz): 3.578, 0.852, 0.778

C[S@@](=O)[C@@H]1CCN1, C4H9NOS

Frequencies (harmonic, cm-1): 88, 138, 190, 205, 233, 301, 387, 465, 615, 682, 701, 779, 911, 939, 948, 959, 984, 1010, 1068, 1091, 1114, 1170, 1227, 1242, 1264, 1271, 1329, 1339, 1390, 1454, 1472, 1474, 1520, 3042, 3047, 3066, 3092, 3121, 3149, 3156, 3160, 3518
Zero-point energy: 349 kJ/mol
Entropy at 298.15 K (vibrations below 60 cm^-1 counted as 60): 361.3 J/(mol K)
Rotational constants (GHz): 4.105, 1.719, 1.600

Nc1ccc(/C(=C\CC(=O)O)C2CC2)cc1, C13H15NO2

Frequencies (harmonic, cm-1): 28, 32, 44, 56, 67, 97, 141, 170, 186, 271, 279, 314, 350, 352, 389, 408, 418, 481, 507, 545, 588, 624, 627, 640, 671, 676, 683, 756, 787, 828, 833, 837, 839, 853, 891, 900, 929, 939, 960, 982, 1031, 1040, 1055, 1082, 1091, 1098, 1132, 1142, 1152, 1156, 1198, 1206, 1216, 1232, 1273, 1304, 1306, 1311, 1354, 1395, 1397, 1417, 1458, 1460, 1468, 1510, 1558, 1623, 1656, 1673, 1705, 1816, 3054, 3098, 3146, 3151, 3155, 3164, 3168, 3170, 3185, 3188, 3235, 3247, 3566, 3668, 3775
Zero-point energy: 673 kJ/mol
Entropy at 298.15 K (vibrations below 60 cm^-1 counted as 60): 524.3 J/(mol K)
Rotational constants (GHz): 0.571, 0.428, 0.285